**Geometry (computed, gas phase, Å, at the energy minimum)**

40
C15H17N3O4S
O -3.483 0.370 0.896
H -2.725 -2.182 0.627
C 0.166 0.859 -2.470
N 1.849 -1.970 0.274
C 0.991 0.243 -0.199
O 2.141 2.070 -2.825
C 2.842 -0.143 1.235
C -1.903 -2.143 1.329
C -0.602 1.788 -3.389
H -0.686 3.153 -1.068
H 0.118 -4.132 3.177
H -0.023 0.153 2.988
H 1.062 2.980 -0.924
H -2.186 1.294 -1.108
H 0.004 2.728 0.483
N 2.783 -1.460 1.081
C -0.317 -3.225 2.782
C 0.108 2.584 -0.587
H 3.628 0.205 1.890
H -0.287 2.818 -3.255
C -1.351 -3.304 1.852
C -1.396 -0.912 1.739
S -2.069 0.558 1.046
H -1.670 1.710 -3.195
C -1.464 0.620 -0.646
H 0.961 -1.936 3.927
N 1.631 0.959 -2.817
C -0.379 -0.820 2.681
H 0.286 -1.662 -0.973
O 2.216 -0.084 -3.060
H -0.065 -0.180 -2.691
C 1.002 -1.154 -0.338
C 0.159 -1.990 3.204
C -0.026 1.102 -0.938
H 2.074 1.817 0.800
H -0.428 1.504 -4.425
H -1.650 -0.381 -1.041
O -1.555 1.676 1.782
C 1.971 0.758 0.620
H -1.727 -4.267 1.540

Structure: C[C@@H]([N+](=O)[O-])[C@@](C)(CS(=O)(=O)c1ccccc1)c1ccnnc1